Acidities of CSCC=NCS(C)(=O)=O (computed, gas phase, 298.15 K, machine-learned potential, ±2 kJ/mol)

ion formed: atom | deprotonation enthalpy (kJ/mol)
CSCC=N[CH-]S(C)(=O)=O: C | 1480.1
[CH2-]S(=O)(=O)CN=CCSC: C | 1512.7